Conformers of COC(=O)[C@@H]1C[C@H](Cl)CO1, calculated (isolated molecules, atoms numbered as in the SMILES, hydrogens last, from a machine-learned potential, ±0.004 eV)

| conformer | shape | ΔE (eV) |
| --- | --- | --- |
| 1 | C1-O2-C3-O4 -1°; O2-C3-C5-C6 -83° | 0.000 |
| 2 | C1-O2-C3-O4 -1°; O2-C3-C5-C6 83° | 0.013 |
| 3 | C1-O2-C3-O4 2°; O2-C3-C5-C6 128° | 0.013 |
| 4 | C1-O2-C3-O4 -178°; O2-C3-C5-C6 -174° | 0.318 |